## Molecules in contact (computed, gas phase, best geometry found, against the relaxed molecules far apart, machine-learned potential, ±0.1 kcal/mol)

pair,binding energy (kcal/mol),closest contact
CC[C@@H](C)CO with CS,2.9,O···H 2.24 Å
c1ccoc1 with C1CCOC1,3.2,H···H 2.68 Å
CSC(=O)CN with c1ccccc1,5.2,H···C 2.71 Å
NCC(=O)C=O with Fc1ccccc1,5.6,H···H 2.79 Å
C#CC(=O)OC with CC(N)=O,6.6,O···H 2.23 Å
N#Cc1ccccc1 with CS(C)(=O)=O,8.3,H···O 2.22 Å
N#CC=N with OC=O,8.5,N···H 1.89 Å
CNC(N)=O with CNC,8.8,H···N 1.96 Å